Torsional energies, computed (gas phase, the rest relaxed at each angle, atoms numbered as in the SMILES, hydrogens last, ±0.4 kJ/mol)

N#CC/C=C/c1ccc(C#N)cc1:

C4-C5-C6-C7 angle (degrees): torsional energy (kJ/mol)
- -150: 1
- -120: 8
- -90: 14
- -60: 8
- -30: 1
- 0: 0
- 30: 1
- 60: 8
- 90: 14
- 120: 8
- 150: 1
- 180: 0

C#CCc1ccc(F)cc1:

C2-C3-C4-C5 angle (degrees): torsional energy (kJ/mol)
- -150: 0
- -120: 2
- -90: 2
- -60: 2
- -30: 0
- 0: 0
- 30: 0
- 60: 2
- 90: 2
- 120: 2
- 150: 0
- 180: 0

CC(=O)/N=C/Cl:

C1-C2-N4-C5 angle (degrees): torsional energy (kJ/mol)
- -150: 1
- -120: 1
- -90: 5
- -60: 11
- -30: 20
- 0: 24
- 30: 20
- 60: 11
- 90: 5
- 120: 1
- 150: 1
- 180: 4

[C-]#[N+]CCC#C:

N2-C3-C4-C5 angle (degrees): torsional energy (kJ/mol)
- -150: 7
- -120: 16
- -90: 9
- -60: 4
- -30: 14
- 0: 24
- 30: 14
- 60: 4
- 90: 9
- 120: 16
- 150: 7
- 180: 0

FC(F)(F)[C@@H]1CCN1:

F1-C2-C5-C6 angle (degrees): torsional energy (kJ/mol)
- -150: 15
- -120: 16
- -90: 2
- -60: 2
- -30: 15
- 0: 16
- 30: 3
- 60: 2
- 90: 15
- 120: 16
- 150: 3
- 180: 2